Calculated binding of pairs of molecules (gas phase, best geometry found, against the relaxed molecules far apart, from a machine-learned potential, ±0.4 kJ/mol)

pair                        binding energy (kJ/mol)  closest contact
N=C=NCS with CC             14                       H···H 2.46 Å
CCCCOC with Nc1ccccc1       29                       O···H 2.04 Å
O=CC(=O)Cl with c1cc[nH]c1  29                       H···C 2.91 Å